A distorted molecule, computed positions (pm), relaxed positions (pm), forces (nN, ±0.014) and work on the way back, half of force times distance (zJ). Atoms in the order of the SMILES, hydrogens last

## C=CO[C@H](/C=C\OC)[N+](=O)[O-]

C1: at (316.7, -48.5, 53.9); relaxed (310.8, -54.5, 63.5); force (0.591, 4.953, 12.867); work (45)
C2: at (276.0, -85.9, -56.6); relaxed (270.7, -91.5, -57.8); force (-2.257, -8.204, -15.414); work (38)
O3: at (159.9, -82.4, -134.3); relaxed (152.4, -60.6, -119.4); force (-3.051, 5.303, 7.343); work (124)
C4: at (56.8, 8.2, -33.7); relaxed (61.4, 12.4, -45.5); force (-0.864, 3.421, -24.689); work (151)
C5: at (-79.1, 32.0, -121.3); relaxed (-67.3, 19.4, -118.8); force (-0.924, -4.253, 12.911); work (37)
C6: at (-200.2, 8.8, -50.9); relaxed (-185.0, 0.6, -58.9); force (16.576, 0.876, 4.716); work (104)
O7: at (-201.2, -25.1, 84.0); relaxed (-196.0, -27.7, 72.4); force (0.270, 0.387, -4.212); work (25)
C8: at (-334.6, -54.8, 122.8); relaxed (-329.9, -38.7, 118.9); force (3.864, 14.424, 2.250); work (121)
N9: at (108.6, 162.5, -23.0); relaxed (113.1, 156.6, -28.3); force (14.039, -17.147, -58.120); work (236)
O10: at (89.8, 181.5, 71.0); relaxed (84.7, 211.1, 77.2); force (-9.279, 19.705, 55.444); work (487)
O11: at (185.6, 221.5, -140.8); relaxed (173.6, 206.4, -121.0); force (-4.546, -2.002, 7.131); work (113)
H12: at (404.6, -103.0, 83.1); relaxed (407.5, -88.2, 97.2); force (0.677, 0.996, 0.716); work (13)
H13: at (258.5, 14.9, 136.0); relaxed (253.7, 8.5, 129.9); force (2.385, -2.369, -3.104); work (11)
H14: at (341.6, -157.1, -122.5); relaxed (330.8, -152.6, -123.2); force (-1.281, 2.247, 2.372); work (11)
H15: at (60.6, -22.8, 54.8); relaxed (50.3, -23.7, 56.5); force (-0.005, -4.489, 11.369); work (12)
H16: at (-75.6, 45.4, -221.2); relaxed (-63.6, 41.2, -224.3); force (0.566, 0.888, -4.587); work (9)
H17: at (-271.5, 2.3, -111.3); relaxed (-277.8, 6.5, -114.7); force (-11.322, -0.664, -6.215); work (45)
H18: at (-323.9, -82.6, 219.0); relaxed (-324.1, -65.5, 223.8); force (-0.672, -1.137, 5.172); work (3)
H19: at (-374.5, -117.9, 67.5); relaxed (-383.5, -116.4, 64.2); force (-5.488, -9.840, -7.848); work (30)
H20: at (-390.6, 46.6, 101.8); relaxed (-381.9, 56.5, 108.5); force (0.720, -3.096, 1.901); work (-6)

Sum of the work: 1609 zJ. Energy above the relaxed shape: 1646 zJ